# Isomers of C15H28, calculated (gas phase, 298.15 K, ±0.2 kcal/mol)

isomer: enthalpy above the lowest of these (kcal/mol)
CC[C@]12CCCCC[C@H]1[C@H](C(C)C)CC2: 0.0
CC[C@]12CCCCC[C@@H]1[C@@H](C(C)C)CC2: 1.5
CC[C@]12CCCCC[C@H]1[C@@H](C(C)C)CC2: 2.2
CC[C@]12CCCCC[C@@H]1[C@H](C(C)C)CC2: 5.3